Bond lengths and angles, calculated (gas phase, atoms numbered as in the SMILES, hydrogens last)

CO/C(O)=C\C(=O)C[SiH3]:

bond,length (Å)
C1-O2,1.433
O2-C3,1.330
C3-O4,1.349
C3=C5,1.350
C5-C6,1.463
C6=O7,1.222
C6-C8,1.505
C8-Si9,1.880
C1-H10,1.084
C1-H11,1.087
C1-H12,1.086
O4-H13,0.961
C5-H14,1.081
C8-H15,1.088
C8-H16,1.089
Si9-H17,1.476
Si9-H18,1.477
Si9-H19,1.474

angle,value (degrees)
C1-O2-C3,118.0
O2-C3-O4,112.7
O2-C3-C5,124.1
O4-C3-C5,123.3
C3-C5-C6,128.7
C5-C6-O7,119.0
C5-C6-C8,120.7
O7-C6-C8,120.2
C6-C8-Si9,111.8

O=C1N[C@@H](c2ccc([N+](=O)[O-])cc2)[C@H]1[N+](=O)[O-]:

bond,length (Å)
O1=C2,1.194
C2-N3,1.369
N3-C4,1.462
C4-C5,1.501
C5:C6,1.395
C6:C7,1.387
C7:C8,1.386
C8-N9,1.470
N9=O10,1.222
N9-O11,1.221
C8:C12,1.385
C12:C13,1.388
C4-C14,1.567
C14-N15,1.480
N15=O16,1.221
N15-O17,1.220
C14-C2,1.544
C13:C5,1.393
N3-H18,1.007
C4-H19,1.090
C6-H20,1.082
C7-H21,1.078
C12-H22,1.078
C13-H23,1.080
C14-H24,1.083

angle,value (degrees)
O1-C2-N3,134.1
O1-C2-C14,135.1
N3-C2-C14,90.8
C2-N3-C4,96.8
N3-C4-C5,116.9
N3-C4-C14,86.5
C5-C4-C14,117.9
C4-C5-C6,118.7
C4-C5-C13,121.5
C6-C5-C13,119.8
C5-C6-C7,120.6
C6-C7-C8,118.2
C7-C8-N9,118.7
C7-C8-C12,122.5

C[C@@]1(CSc2cc3cnncc3cn2)C[C@@H](/C=N/O)CO1:

bond,length (Å)
C1-C2,1.522
C2-C3,1.523
C3-S4,1.805
S4-C5,1.758
C5:C6,1.387
C6:C7,1.398
C7:C8,1.426
C8:N9,1.305
N9:N10,1.374
N10:C11,1.307
C11:C12,1.418
C12:C13,1.406
C13:N14,1.318
C2-C15,1.544
C15-C16,1.536
C16-C17,1.489
C17=N18,1.273
N18-O19,1.404
C16-C20,1.520
C20-O21,1.420
O21-C2,1.434
N14:C5,1.353
C12:C7,1.400
C1-H22,1.091
C1-H23,1.089
C1-H24,1.089
C3-H25,1.088
C3-H26,1.089
C6-H27,1.082
C8-H28,1.083
C11-H29,1.084
C13-H30,1.084
C15-H31,1.088
C15-H32,1.091
C16-H33,1.093
C17-H34,1.088
O19-H35,0.959
C20-H36,1.086
C20-H37,1.094

angle,value (degrees)
C1-C2-C3,108.9
C1-C2-C15,111.7
C1-C2-O21,109.4
C3-C2-C15,114.3
C3-C2-O21,106.5
C15-C2-O21,105.9
C2-C3-S4,114.0
C3-S4-C5,103.3
S4-C5-C6,117.2
S4-C5-N14,119.7
C6-C5-N14,123.1
C5-C6-C7,118.2
C6-C7-C8,125.4
C6-C7-C12,119.0

C[C@@]1(CSc2cc3cnncc3cn2)C[C@@H](/C=N\O)CO1:

bond,length (Å)
C1-C2,1.515
C2-C3,1.538
C3-S4,1.800
S4-C5,1.760
C5:C6,1.383
C6:C7,1.400
C7:C8,1.425
C8:N9,1.306
N9:N10,1.373
N10:C11,1.307
C11:C12,1.417
C12:C13,1.409
C13:N14,1.316
C2-C15,1.531
C15-C16,1.526
C16-C17,1.491
C17=N18,1.276
N18-O19,1.407
C16-C20,1.529
C20-O21,1.422
O21-C2,1.434
N14:C5,1.354
C12:C7,1.400
C1-H22,1.089
C1-H23,1.089
C1-H24,1.091
C3-H25,1.090
C3-H26,1.087
C6-H27,1.081
C8-H28,1.083
C11-H29,1.084
C13-H30,1.085
C15-H31,1.093
C15-H32,1.089
C16-H33,1.089
C17-H34,1.084
O19-H35,0.960
C20-H36,1.095
C20-H37,1.088

angle,value (degrees)
C1-C2-C3,111.0
C1-C2-C15,113.9
C1-C2-O21,107.9
C3-C2-C15,109.2
C3-C2-O21,109.7
C15-C2-O21,104.9
C2-C3-S4,114.1
C3-S4-C5,101.1
S4-C5-C6,118.2
S4-C5-N14,118.6
C6-C5-N14,123.2
C5-C6-C7,118.1
C6-C7-C8,125.4
C6-C7-C12,119.0

C[C@@]1(CSc2cc3cnncc3cn2)C[C@H](/C=N/O)CO1:

bond,length (Å)
C1-C2,1.522
C2-C3,1.526
C3-S4,1.804
S4-C5,1.759
C5:C6,1.386
C6:C7,1.398
C7:C8,1.426
C8:N9,1.305
N9:N10,1.374
N10:C11,1.306
C11:C12,1.419
C12:C13,1.406
C13:N14,1.318
C2-C15,1.531
C15-C16,1.531
C16-C17,1.486
C17=N18,1.273
N18-O19,1.402
C16-C20,1.526
C20-O21,1.420
O21-C2,1.438
N14:C5,1.353
C12:C7,1.400
C1-H22,1.089
C1-H23,1.089
C1-H24,1.090
C3-H25,1.089
C3-H26,1.088
C6-H27,1.082
C8-H28,1.083
C11-H29,1.084
C13-H30,1.084
C15-H31,1.091
C15-H32,1.088
C16-H33,1.090
C17-H34,1.089
O19-H35,0.959
C20-H36,1.088
C20-H37,1.096

angle,value (degrees)
C1-C2-C3,108.8
C1-C2-C15,111.9
C1-C2-O21,107.9
C3-C2-C15,114.5
C3-C2-O21,107.8
C15-C2-O21,105.6
C2-C3-S4,114.0
C3-S4-C5,103.1
S4-C5-C6,117.3
S4-C5-N14,119.5
C6-C5-N14,123.2
C5-C6-C7,118.2
C6-C7-C8,125.4
C6-C7-C12,119.0

C=CC[C@@H]1C(=O)NC(=O)[C@H]1CCl:

bond,length (Å)
C1=C2,1.332
C2-C3,1.496
C3-C4,1.529
C4-C5,1.520
C5=O6,1.204
C5-N7,1.385
N7-C8,1.381
C8=O9,1.203
C8-C10,1.523
C10-C11,1.514
C11-Cl12,1.788
C10-C4,1.531
C1-H13,1.083
C1-H14,1.080
C2-H15,1.086
C3-H16,1.091
C3-H17,1.093
C4-H18,1.093
N7-H19,1.008
C10-H20,1.095
C11-H21,1.086
C11-H22,1.085

angle,value (degrees)
C1-C2-C3,124.3
C2-C3-C4,111.4
C3-C4-C5,111.2
C3-C4-C10,114.9
C5-C4-C10,104.7
C4-C5-O6,127.3
C4-C5-N7,107.7
O6-C5-N7,125.1
C5-N7-C8,114.5
N7-C8-O9,125.7
N7-C8-C10,107.3
O9-C8-C10,127.0
C8-C10-C11,111.0
C8-C10-C4,105.3